Calculated acidities (gas phase, 298.15 K, ±2 kJ/mol)

OCC(CCc1ccccc1)C1CO1

ion formed	atom	deprotonation enthalpy (kJ/mol)
[O-]CC(CCc1ccccc1)C1CO1	O	1530.0

OCC(CCl)C1CCC1

ion formed	atom	deprotonation enthalpy (kJ/mol)
[O-]CC(CCl)C1CCC1	O	1538.5

OCC(CO)B(O)O

ion formed	atom	deprotonation enthalpy (kJ/mol)
[O-]B(O)C(CO)CO	O	1428.9